Heats of reaction (computed, gas phase, 298.15 K, from a machine-learned potential, ±3 kJ/mol)

reaction: type; ΔH (kJ/mol); Gibbs energy of reaction (kJ/mol)
O=Cc1ccc(Cl)[nH]1 + water (O) -> OC(O)c1ccc(Cl)[nH]1: hydration of the carbonyl group; -3; 43
O=Cc1ccc(Cl)[nH]1 + hydrogen peroxide (OO) -> O=C(O)c1ccc(Cl)[nH]1 + water (O): oxidation of the C(=O)-H group with hydrogen peroxide; -360; -355
O=Cc1ccc(Cl)[nH]1 + chlorine (ClCl) -> O=Cc1[nH]c(Cl)cc1Cl + hydrogen chloride (Cl): chlorination of the aromatic ring; -109; -108
O=Cc1ccc(Cl)[nH]1 + hydroxylamine (NO) -> ON=Cc1ccc(Cl)[nH]1 + water (O): oxime formation; -52; -45
O=Cc1ccc(Cl)[nH]1 + nitric acid (O[N+](=O)[O-]) -> O=Cc1[nH]c(Cl)cc1[N+](=O)[O-] + water (O): nitration of the aromatic ring with nitric acid; -110; -104
O=Cc1ccc(Cl)[nH]1 + hydrogen cyanide (C#N) -> N#CC(O)c1ccc(Cl)[nH]1: addition of hydrogen cyanide to the carbonyl group; -22; 23
O=Cc1ccc(Cl)[nH]1 + methylamine (CN) -> CN=Cc1ccc(Cl)[nH]1 + water (O): imine formation with methylamine; -21; -16
O=Cc1ccc(Cl)[nH]1 + hydrogen ([H][H]) -> OCc1ccc(Cl)[nH]1: hydrogenation of the C=O bond; -47; -14